Table of single atoms of S and Zn, Zn18S4, computed:

Start (Å):
Zn (-4.74, -3.25, -0.01); Zn (-2.54, -3.23, -0.09); Zn (-0.18, -3.19, 0.04); Zn (2.06, -3.34, 0.01); Zn (4.30, -3.11, 0.05); Zn (4.82, -1.35, -0.02); Zn (4.78, 0.89, 0.00); Zn (4.77, 3.23, -0.05); Zn (2.57, 3.13, -0.02); Zn (0.28, 3.19, 0.04); Zn (-2.08, 3.22, -0.03); Zn (-4.30, 3.23, -0.03); Zn (-4.84, 1.33, -0.04); Zn (-4.75, -0.93, -0.02); S (-4.69, -3.17, -2.40); S (-4.80, -3.21, -4.81); Zn (-4.84, 3.19, -2.51); Zn (-4.81, 3.12, -4.84); S (4.72, -3.23, -2.29); S (4.87, -3.20, -4.73); Zn (4.87, 3.17, -2.42); Zn (4.75, 3.29, -4.85)

Relaxed: Zn18S4
Energy released: 1921 kJ/mol, ±2%

Heated to 2200 K, 1.5 ps at each temperature: Zn10S4 and 8 Zn